Computed enthalpies of isomers (isolated molecules, 298.15 K, ±0.02 eV)

C6H16N2OSSi

isomer: relative enthalpy (eV)
C[Si](C)(C)NC(=S)NCCO: 0.000
COCNC(=S)N[Si](C)(C)C: 0.295

C13H15NO2

CC(=O)N/C=C\[C@H](C=O)c1ccc(C)cc1: 0.000
C=CO[C@H](/C=C/c1ccc(C)cc1)C(N)=O: 0.647
CC(=O)C/C=C\[C@H](C=O)c1ccc(N)cc1: 0.650
C=CO[C@H](/C=C/c1ccncc1)CC(C)=O: 1.486

C8H17NO

CC(C)C(C)(C)CC(N)=O: 0.000
CC(=O)NCCC(C)(C)C: 0.085
CCCC[C@H](C)NC(C)=O: 0.107
CCCC(=O)NCC(C)C: 0.124
CC[C@H]1CCC[C@@H](CO)N1: 0.771
CC(C)N1CC[C@H](CO)C1: 1.126
CCN1CCC(CO)CC1: 1.131
CC/N=C(\CC(C)C)OC: 1.190
C/N=C(/CCO)CC(C)C: 1.263
CN(C)[C@H]1CCC[C@@H]1CO: 1.362
CN[C@H]1CCC[C@H](OC)C1: 1.363
NC[C@H](CCCO)C1CC1: 1.987